# Bonds broken and formed (calculated, isolated molecules, 298.15 K, bond dissociation enthalpies in kJ/mol, ±2 kJ/mol)

CSC=CCC#N + hydrogen peroxide (OO) → CSC=C(O)CC#N + water (O); broken C-H in CSC=CCC#N 463.0, O-O in hydrogen peroxide (OO) 209.5; formed C-O in CSC=C(O)CC#N 477.6, H-O in water (O) 496.4; ΔH 672.5 - 974.0 = -301.5 kJ/mol